Calculated proton affinities (isolated molecules, 298.15 K, from a machine-learned potential, ±0.02 eV)

C#CCNCC1CC1:

ion formed,atom,proton affinity (eV)
C#CC[NH2+]CC1CC1,N,9.724

CC(C)CC(=S)c1ccc(N)cc1:

ion formed,atom,proton affinity (eV)
CC(C)CC(=[SH+])c1ccc(N)cc1,S,9.827
CC(C)CC(=S)c1ccc([NH3+])cc1,N,8.947

CCCCc1cccc(N(C)C)c1:

ion formed,atom,proton affinity (eV)
CCCCc1cccc([NH+](C)C)c1,N,9.876

C=CC(N=C=O)c1ccc(F)cc1:

ion formed,atom,proton affinity (eV)
C=CC([NH+]=C=O)c1ccc(F)cc1,N,8.329
C=CC(N=C=[OH+])c1ccc(F)cc1,O,7.628

CC(C)(C)c1cccc(C(=O)O)n1:

ion formed,atom,proton affinity (eV)
CC(C)(C)c1cccc(C(=O)O)[nH+]1,N,9.797
CC(C)(C)c1cccc(C(O)=[OH+])n1,O,8.926

CC(C)CC=CC(=O)CC#N:

ion formed,atom,proton affinity (eV)
CC(C)CC=CC(=[OH+])CC#N,O,8.584
CC(C)CC=CC(=O)CC#[NH+],N,8.341

COC(=O)c1ccc(C(C)C)nn1:

ion formed,atom,proton affinity (eV)
COC(=O)c1ccc(C(C)C)n[nH+]1,N,9.820
COC(=O)c1ccc(C(C)C)[nH+]n1,N,9.738
COC(=[OH+])c1ccc(C(C)C)nn1,O,9.084